Effects of one substituent, calculated (isolated molecules, 298.15 K, ±0.02 eV)

Bond dissociation enthalpy

substituent: molecule, product, bond dissociation enthalpy (eV)
H: O=C(O)CCC(O)O, O=C(O)C[CH]C(O)O + [H], 4.306
ethyl: CCC(O)(O)CCC(=O)O, CCC(O)(O)[CH]CC(=O)O + [H], 4.311
formyl: O=CC(O)(O)CCC(=O)O, O=CC(O)(O)[CH]CC(=O)O + [H], 4.318
cyclobutyl: O=C(O)CCC(O)(O)C1CCC1, O=C(O)C[CH]C(O)(O)C1CCC1 + [H], 4.324
4-nitrophenyl: O=C(O)CCC(O)(O)c1ccc([N+](=O)[O-])cc1, O=C(O)C[CH]C(O)(O)c1ccc([N+](=O)[O-])cc1 + [H], 4.331
4-pyridyl: O=C(O)CCC(O)(O)c1ccncc1, O=C(O)C[CH]C(O)(O)c1ccncc1 + [H], 4.332

Proton affinity

substituent: molecule, product, proton affinity (eV)
cyanomethyl: C=CC(CC#N)OC(=O)CC(C)=O, C=CC(CC#N)OC(=[OH+])CC(C)=O, 9.102
methoxy: C=CC(OC)OC(=O)CC(C)=O, C=CC(OC)OC(=[OH+])CC(C)=O, 9.146
4-chlorophenyl: C=CC(OC(=O)CC(C)=O)c1ccc(Cl)cc1, C=CC(OC(=[OH+])CC(C)=O)c1ccc(Cl)cc1, 9.168
H: C=CCOC(=O)CC(C)=O, C=CCOC(=[OH+])CC(C)=O, 9.182
dimethylphosphino: C=CC(OC(=O)CC(C)=O)P(C)C, C=CC(OC(=[OH+])CC(C)=O)P(C)C, 9.254
allyl: C=CCC(C=C)OC(=O)CC(C)=O, C=CCC(C=C)OC(=[OH+])CC(C)=O, 9.311
cyclobutyl: C=CC(OC(=O)CC(C)=O)C1CCC1, C=CC(OC(=[OH+])CC(C)=O)C1CCC1, 9.331

substituent: molecule, product, proton affinity (eV)
fluoro: NCNC(=O)C(N)F, NCNC(=[OH+])C(N)F, 9.307
hydroxy: NCNC(=O)C(N)O, NCNC(=[OH+])C(N)O, 9.417
methylthio: CSC(N)C(=O)NCN, CSC(N)C(=[OH+])NCN, 9.643
amino: NCNC(=O)C(N)N, NCNC(=[OH+])C(N)N, 9.662
acetamido: CC(=O)NC(N)C(=O)NCN, CC(=O)NC(N)C(=[OH+])NCN, 9.672
vinyl: C=CC(N)C(=O)NCN, C=CC(N)C(=[OH+])NCN, 9.742
tert-butyl: CC(C)(C)C(N)C(=O)NCN, CC(C)(C)C(N)C(=[OH+])NCN, 9.828
phenyl: NCNC(=O)C(N)c1ccccc1, NCNC(=[OH+])C(N)c1ccccc1, 9.838